Geometry, computed (gas phase, Å, at the energy minimum)

O=C/C=C\C=C\OC(F)(F)F, C6H5F3O2

Rotational constants (GHz): 3.101, 0.392, 0.371

16
C6H5F3O2
C 2.275 1.243 2.102
F -2.719 -0.301 -2.566
O -2.124 -0.338 -0.422
O 1.205 1.469 2.630
H 1.795 -0.388 -0.913
C -2.890 -0.896 -1.386
C 0.069 0.141 0.260
C -0.766 -0.382 -0.641
F -4.147 -0.775 -1.024
C 1.491 0.089 0.013
H -0.447 -0.854 -1.560
H -0.305 0.600 1.162
H 3.209 1.551 2.602
F -2.612 -2.189 -1.557
H 3.497 0.460 0.490
C 2.469 0.571 0.809

CC(=O)CC[C@](O)(S)C#N, C6H9NO2S

Rotational constants (GHz): 1.944, 0.695, 0.599

19
C6H9NO2S
H 3.603 -0.878 -0.090
C 2.901 -0.259 -0.638
H -0.227 -0.903 1.586
N -1.999 2.740 0.695
O 1.249 -1.503 0.533
C -1.603 0.139 0.735
H -0.998 -1.368 -0.649
C -1.838 1.596 0.736
H 3.023 -0.421 -1.710
H 0.508 1.273 -0.449
C 0.400 0.258 -0.844
H 0.603 0.338 -1.913
H -1.673 0.076 -1.400
C 1.494 -0.593 -0.235
S -3.222 -0.718 0.858
H -3.551 -0.166 2.031
C -1.007 -0.277 -0.615
H 3.101 0.795 -0.448
O -0.766 -0.130 1.816

C=C[C@H](CN)S/C=C/c1ccc(OC)cc1, C13H17NOS

Rotational constants (GHz): 0.994, 0.176, 0.164

33
C13H17NOS
C 0.269 -0.757 1.377
H -5.590 -0.664 -1.364
H 5.455 0.129 0.552
C -0.983 -1.117 0.708
H 2.185 2.638 -1.443
H -6.073 -2.074 -2.331
C 2.039 3.295 -0.597
H 4.142 -0.781 0.835
C -3.352 -1.924 -0.576
C -2.904 -0.610 -0.695
H 2.854 0.528 -0.714
S 2.325 0.806 2.204
C 3.733 0.917 -0.199
O -4.481 -2.407 -1.158
H 4.163 2.069 1.563
H -3.454 0.116 -1.273
H 1.490 4.209 -0.771
N 4.594 -0.204 0.137
H 2.338 3.704 1.430
H -2.988 -3.847 0.278
C -1.460 -2.430 0.819
C -1.734 -0.220 -0.051
C 3.282 1.778 0.982
H 0.691 -1.514 2.029
C 0.918 0.409 1.247
C -2.624 -2.833 0.190
C -5.228 -1.508 -1.954
H 0.562 1.195 0.591
H -1.416 0.810 -0.143
H 4.262 1.557 -0.907
H -0.902 -3.146 1.409
C 2.520 3.014 0.615
H -4.635 -1.137 -2.791